## Conformers, calculated (isolated molecules, atoms numbered as in the SMILES, hydrogens last, from a machine-learned potential, ±0.4 kJ/mol)

### COC[C@@H](C=O)/C=C/NC(C)=O

conformer,shape,ΔE (kJ/mol)
1,C1-O2-C3-C4 -180°; O2-C3-C4-C5 54°; C3-C4-C5-O6 101°; C3-C4-C7-C8 106°; C7-C8-N9-C10 -179°,0.00
2,C1-O2-C3-C4 179°; O2-C3-C4-C5 60°; C3-C4-C5-O6 137°; C3-C4-C7-C8 5°; C7-C8-N9-C10 -179°,3.28
3,C1-O2-C3-C4 -178°; O2-C3-C4-C5 -53°; C3-C4-C5-O6 -114°; C3-C4-C7-C8 -16°; C7-C8-N9-C10 -178°,3.64
4,C1-O2-C3-C4 75°; O2-C3-C4-C5 54°; C3-C4-C5-O6 110°; C3-C4-C7-C8 104°; C7-C8-N9-C10 -180°,5.91
5,C1-O2-C3-C4 173°; O2-C3-C4-C5 -72°; C3-C4-C5-O6 -23°; C3-C4-C7-C8 125°; C7-C8-N9-C10 178°,6.86

### COC[C@@H](C=O)/C=C\NC(C)=O

conformer,shape,ΔE (kJ/mol)
1,C1-O2-C3-C4 -179°; O2-C3-C4-C5 -61°; C3-C4-C5-O6 -144°; C3-C4-C7-C8 167°; C7-C8-N9-C10 -176°; hydrogen bond N9-H···O6 2.06 Å,0.00
2,C1-O2-C3-C4 76°; O2-C3-C4-C5 53°; C3-C4-C5-O6 -147°; C3-C4-C7-C8 171°; C7-C8-N9-C10 -175°; hydrogen bond N9-H···O6 2.06 Å,1.29
3,C1-O2-C3-C4 74°; O2-C3-C4-C5 54°; C3-C4-C5-O6 -146°; C3-C4-C7-C8 171°; C7-C8-N9-C10 -176°; hydrogen bond N9-H···O6 2.07 Å,1.41
4,C1-O2-C3-C4 178°; O2-C3-C4-C5 178°; C3-C4-C5-O6 -144°; C3-C4-C7-C8 172°; C7-C8-N9-C10 -176°; hydrogen bond N9-H···O6 2.08 Å,4.87
5,C1-O2-C3-C4 176°; O2-C3-C4-C5 159°; C3-C4-C5-O6 121°; C3-C4-C7-C8 79°; C7-C8-N9-C10 171°; hydrogen bond N9-H···O2 2.01 Å,5.34

### CO[C@@]1(CCO)[C@@H](C)C[C@@H](Cl)N[C@@H]1[Si](C)(C)C

conformer,shape,ΔE (kJ/mol)
1,C1-O2-C3-C4 -54°; O2-C3-C4-C5 172°; C3-C4-C5-O6 68°; C4-C5-O6-H25 -44°; N12-C13-Si14-C15 69°; O2 on C3 equatorial; C4 on C3 axial; C8 on C7 axial; Cl11 on C10 axial; Si14 on C13 equatorial; hydrogen bond O6-H···N12 1.86 Å,0.00
2,C1-O2-C3-C4 169°; O2-C3-C4-C5 66°; C3-C4-C5-O6 -65°; C4-C5-O6-H25 31°; N12-C13-Si14-C15 -46°; hydrogen bond O6-H···O2 1.93 Å,4.09
3,C1-O2-C3-C4 -57°; O2-C3-C4-C5 88°; C3-C4-C5-O6 86°; C4-C5-O6-H25 179°; N12-C13-Si14-C15 -175°; O2 on C3 equatorial; C4 on C3 axial; C8 on C7 axial; Cl11 on C10 axial; Si14 on C13 equatorial,6.72
4,C1-O2-C3-C4 -57°; O2-C3-C4-C5 91°; C3-C4-C5-O6 -179°; C4-C5-O6-H25 59°; N12-C13-Si14-C15 -175°; O2 on C3 equatorial; C4 on C3 axial; C8 on C7 axial; Cl11 on C10 axial; Si14 on C13 equatorial,7.59
5,C1-O2-C3-C4 169°; O2-C3-C4-C5 -20°; C3-C4-C5-O6 75°; C4-C5-O6-H25 -60°; N12-C13-Si14-C15 66°; O2 on C3 equatorial; C4 on C3 axial; C8 on C7 axial; Cl11 on C10 axial; Si14 on C13 equatorial; hydrogen bond O6-H···O2 1.99 Å,17.64

### CO[C@@]1(CCO)[C@@H](C)C[C@H](Cl)N[C@@H]1[Si](C)(C)C

conformer,shape,ΔE (kJ/mol)
1,C1-O2-C3-C4 -56°; O2-C3-C4-C5 91°; C3-C4-C5-O6 -173°; C4-C5-O6-H25 -175°; N12-C13-Si14-C15 -170°; O2 on C3 equatorial; C4 on C3 axial; C8 on C7 axial; Cl11 on C10 equatorial; Si14 on C13 equatorial,0.00
2,C1-O2-C3-C4 170°; O2-C3-C4-C5 66°; C3-C4-C5-O6 -65°; C4-C5-O6-H25 31°; N12-C13-Si14-C15 -170°; hydrogen bond O6-H···O2 1.94 Å,2.11
3,C1-O2-C3-C4 -66°; O2-C3-C4-C5 -35°; C3-C4-C5-O6 -165°; C4-C5-O6-H25 -174°; N12-C13-Si14-C15 68°; O2 on C3 equatorial; C4 on C3 axial; C8 on C7 axial; Cl11 on C10 equatorial; Si14 on C13 equatorial,2.77
4,C1-O2-C3-C4 -57°; O2-C3-C4-C5 -88°; C3-C4-C5-O6 -85°; C4-C5-O6-H25 42°; N12-C13-Si14-C15 -26°; O2 on C3 equatorial; C4 on C3 axial; C8 on C7 axial; Cl11 on C10 equatorial; Si14 on C13 equatorial; hydrogen bond O6-H···N12 1.96 Å,3.42
5,C1-O2-C3-C4 -56°; O2-C3-C4-C5 167°; C3-C4-C5-O6 69°; C4-C5-O6-H25 177°; N12-C13-Si14-C15 -46°; O2 on C3 equatorial; C4 on C3 axial; C8 on C7 axial; Cl11 on C10 equatorial; Si14 on C13 equatorial; hydrogen bond N12-H···O6 2.05 Å,4.16

### CN(C)c1ccc(CO)cc1

conformer,shape,ΔE (kJ/mol)
1,C1-N2-C4-C5 -163°; C6-C7-C8-O9 58°; C7-C8-O9-H22 49°,0.00
2,C1-N2-C4-C5 -17°; C6-C7-C8-O9 112°; C7-C8-O9-H22 -48°,0.03
3,C1-N2-C4-C5 163°; C6-C7-C8-O9 -149°; C7-C8-O9-H22 -171°,6.15

### OCC/C(C[SiH3])=N\O

conformer,shape,ΔE (kJ/mol)
1,H9-O1-C2-C3 16°; O1-C2-C3-C4 57°; C2-C3-C4-C5 91°; C3-C4-C5-Si6 82°; C4-N7-O8-H19 180°; hydrogen bond O1-H···O8 2.02 Å,0.00
2,H9-O1-C2-C3 81°; O1-C2-C3-C4 -59°; C2-C3-C4-C5 102°; C3-C4-C5-Si6 78°; C4-N7-O8-H19 -178°,1.83
3,H9-O1-C2-C3 75°; O1-C2-C3-C4 65°; C2-C3-C4-C5 -96°; C3-C4-C5-Si6 -74°; C4-N7-O8-H19 179°,4.55
4,H9-O1-C2-C3 -175°; O1-C2-C3-C4 -176°; C2-C3-C4-C5 98°; C3-C4-C5-Si6 80°; C4-N7-O8-H19 -178°,5.16
5,H9-O1-C2-C3 65°; O1-C2-C3-C4 -180°; C2-C3-C4-C5 98°; C3-C4-C5-Si6 80°; C4-N7-O8-H19 -178°,6.29